# Calculated heats of reaction (isolated molecules, 298.15 K, ±3 kJ/mol)

{"reaction": "O=[N+]([O-])NCC=CCC(F)(F)F + chlorine (ClCl) = O=[N+]([O-])NCC=CC(Cl)C(F)(F)F + hydrogen chloride (Cl)", "heat_of_reaction_kj_per_mol": -101}
{"reaction": "O=[N+]([O-])NCC=CCC(F)(F)F + methane (C) = CC(F)(F)F + CC=CCN[N+](=O)[O-]", "heat_of_reaction_kj_per_mol": 1}
{"reaction": "O=[N+]([O-])NCC=CCC(F)(F)F + hydrogen bromide (Br) = O=[N+]([O-])NCCC(Br)CC(F)(F)F", "heat_of_reaction_kj_per_mol": -63}
{"reaction": "O=[N+]([O-])NCC=CCC(F)(F)F + water (O) = O=[N+]([O-])NCC(O)CCC(F)(F)F", "heat_of_reaction_kj_per_mol": -51}
{"reaction": "O=[N+]([O-])NCC=CCC(F)(F)F + hydrogen chloride (Cl) = O=[N+]([O-])NCC(Cl)CCC(F)(F)F", "heat_of_reaction_kj_per_mol": -65}
{"reaction": "O=[N+]([O-])NCC=CCC(F)(F)F + water (O) = O=[N+]([O-])NCCC(O)CC(F)(F)F", "heat_of_reaction_kj_per_mol": -48}
{"reaction": "O=[N+]([O-])NCC=CCC(F)(F)F + chlorine (ClCl) = O=[N+]([O-])NC(Cl)C=CCC(F)(F)F + hydrogen chloride (Cl)", "heat_of_reaction_kj_per_mol": -116}
{"reaction": "O=[N+]([O-])NCC=CCC(F)(F)F + hydrogen bromide (Br) = O=[N+]([O-])NCC(Br)CCC(F)(F)F", "heat_of_reaction_kj_per_mol": -75}